Geometry, calculated (gas phase, Å, at the energy minimum):

C=CCCC(=O)C(=O)CC(N)=O, C8H11NO3:

23
C=CCCC(=O)C(=O)CC(N)=O C8H11NO3
H -1.8660 0.1731 0.4007
C -1.0142 0.8588 0.3613
O -0.8567 -2.6429 -0.1973
H 1.7933 -4.3264 -0.5216
H -2.1748 2.3501 -0.6461
H 2.1558 -2.0145 0.4184
C -0.3974 4.2469 -0.4470
H -0.9541 1.3198 1.3489
H 0.8789 2.6486 -0.8843
H 0.2574 -4.6019 -1.2715
C 0.2949 -2.9989 -0.0245
C -0.1414 2.9646 -0.7018
O 0.2793 -0.6768 2.4720
H -1.4068 4.5928 -0.2646
O 0.9272 0.0042 -0.7827
H -1.1537 1.3841 -1.7075
H 1.4142 -2.8432 1.8083
C -1.1890 1.8947 -0.7433
C 1.2155 -2.2488 0.9185
C 0.1928 -0.0102 0.1810
C 0.5256 -0.9698 1.3273
H 0.3924 4.9834 -0.4191
N 0.8268 -4.0877 -0.6250

Rotational constants (GHz): 2.018, 0.452, 0.422

CC(=O)C[C@H](N)Br, C4H8BrNO:

15
CC(=O)C[C@H](N)Br C4H8BrNO
Br 1.9861 -0.2889 1.3879
H 2.3343 -1.5443 -1.3956
O -1.1470 -1.3397 -0.2005
N 1.4375 -1.0864 -1.3704
H 2.1826 0.7586 -0.8558
C -0.9931 -0.1948 0.1696
H -1.1467 0.6500 2.1010
C 1.4148 0.0512 -0.5684
C 0.0504 0.7022 -0.4801
H -2.2625 1.3436 0.9340
C -1.8121 0.4092 1.2705
H 0.6881 -1.7292 -1.1509
H -0.2863 0.9148 -1.4986
H -2.5789 -0.2867 1.5946
H 0.1326 1.6404 0.0629

Rotational constants (GHz): 2.429, 1.232, 0.979

O=C(O)/C=C\C(=O)CCCl, C6H7ClO3:

17
O=C(O)/C=C\C(=O)CCCl C6H7ClO3
C 0.4317 -1.2389 -2.0231
O 0.2544 1.6501 -0.3431
C -0.9609 -0.2459 1.4213
H 0.3832 -0.2125 -2.3711
C -0.9237 -0.7690 0.0130
Cl 1.9656 -1.9317 -2.6210
H -1.4525 -0.8879 2.1417
H -0.3757 -1.8111 -2.4645
C 0.3921 -1.2926 -0.5124
H 1.2185 -0.7299 -0.0836
C 0.1280 1.8662 0.8379
C -0.5015 0.9472 1.8061
H 0.9452 3.5398 0.7307
O 0.5563 2.9951 1.4270
O -1.9548 -0.8394 -0.6167
H 0.4889 -2.3265 -0.1687
H -0.5948 1.2870 2.8263

Rotational constants (GHz): 1.800, 0.590, 0.491

CC(C)(C)CN(C=O)CN, C7H16N2O:

26
CC(C)(C)CN(C=O)CN C7H16N2O
H 1.7000 0.9089 -1.3941
H 1.8332 -1.6168 -1.7347
N -1.2186 0.3465 0.1275
H -0.3803 -0.6216 -1.4997
H 1.2562 1.5575 0.1923
H 0.7817 -1.7689 1.8566
H 0.6619 -0.0205 2.0948
H -0.7452 -1.6534 -0.1265
H -1.8402 -0.8953 1.6395
H 1.4402 -2.7081 -0.4013
H -0.6122 1.7206 -1.2923
H -1.3207 2.4199 0.1688
C 1.1220 -0.6078 0.0532
C 1.7512 0.7314 -0.3182
C -1.4151 1.6243 -0.5668
H 2.2401 -0.7768 1.8938
N -2.6813 1.7839 -1.2342
H -2.8237 1.0605 -1.9252
C 1.2013 -0.8048 1.5638
C -0.3421 -0.6777 -0.4086
C -1.9891 0.1079 1.2126
H 2.9177 -1.7461 -0.3488
O -2.7811 0.9065 1.6820
H -3.4285 1.7230 -0.5556
H 2.8023 0.7436 -0.0281
C 1.8704 -1.7368 -0.6507

Rotational constants (GHz): 2.145, 0.811, 0.699

BrC(Br)CCOc1ccccc1, C9H10Br2O:

22
BrC(Br)CCOc1ccccc1 C9H10Br2O
C 1.5731 0.2319 0.8156
H -0.8104 -2.8045 -2.1877
C -0.0735 -1.3436 -0.8063
H -0.0957 3.0427 2.8784
C -1.2022 -1.9891 -1.5799
H -2.3221 -0.1587 -1.9132
C 1.7558 2.0726 2.3754
H 2.0534 -0.5478 0.2457
C -1.9412 -1.0086 -2.4640
C 0.3759 2.2582 2.3038
C 2.3426 1.0606 1.6324
H -1.4721 1.5751 1.4308
H -1.9251 -2.4067 -0.8778
Br -3.4746 -1.8673 -3.2744
H 2.3612 2.7109 3.0018
O -0.6476 -0.3149 -0.0185
H 0.4062 -2.0888 -0.1664
C 0.1980 0.4309 0.7496
H 0.6750 -0.9269 -1.4838
C -0.4017 1.4442 1.4980
Br -0.7863 -0.2751 -3.8373
H 3.4113 0.9049 1.6779

Rotational constants (GHz): 1.043, 0.200, 0.183